# Conformers of CS(=O)(=O)[C@@H]1C[C@H](CN)C(=O)O1, computed (gas phase, atoms numbered as in the SMILES, hydrogens last, machine-learned potential, ±0.004 eV)

conformer: shape, relative energy (eV)
1: C1-S2-C5-C6 171°; C6-C7-C8-N9 -66°; C7-C8-N9-H22 -68°, 0.000
2: C1-S2-C5-C6 172°; C6-C7-C8-N9 171°; C7-C8-N9-H22 62°, 0.003
3: C1-S2-C5-C6 70°; C6-C7-C8-N9 -63°; C7-C8-N9-H22 160°, 0.011
4: C1-S2-C5-C6 171°; C6-C7-C8-N9 172°; C7-C8-N9-H22 -177°, 0.014
5: C1-S2-C5-C6 171°; C6-C7-C8-N9 -61°; C7-C8-N9-H22 162°, 0.017